## Computed conformers (isolated molecules, atoms numbered as in the SMILES, hydrogens last, ±0.4 kJ/mol)

### NC[C@@H]1CCC=C[C@H]1C(F)(F)F

| conformer | shape | relative energy (kJ/mol) |
| --- | --- | --- |
| 1 | H13-N1-C2-C3 -174°; N1-C2-C3-C4 -173°; C7-C8-C9-F10 -54° | 0.00 |
| 2 | H13-N1-C2-C3 90°; N1-C2-C3-C4 70°; C7-C8-C9-F10 -168° | 4.34 |
| 3 | H13-N1-C2-C3 -51°; N1-C2-C3-C4 68°; C7-C8-C9-F10 72° | 7.46 |
| 4 | H13-N1-C2-C3 83°; N1-C2-C3-C4 -59°; C7-C8-C9-F10 -170° | 8.14 |
| 5 | H13-N1-C2-C3 -62°; N1-C2-C3-C4 -66°; C7-C8-C9-F10 -57° | 8.87 |

### NC[C@@H]1CCC=C[C@H]1C1CC1

| conformer | shape | relative energy (kJ/mol) |
| --- | --- | --- |
| 1 | H12-N1-C2-C3 59°; N1-C2-C3-C4 -63°; C7-C8-C9-C10 -73° | 0.00 |
| 2 | H12-N1-C2-C3 177°; N1-C2-C3-C4 -56°; C7-C8-C9-C10 -82° | 0.00 |
| 3 | H12-N1-C2-C3 72°; N1-C2-C3-C4 -58°; C7-C8-C9-C10 -83° | 1.52 |
| 4 | H12-N1-C2-C3 170°; N1-C2-C3-C4 -168°; C7-C8-C9-C10 -83° | 3.09 |
| 5 | H12-N1-C2-C3 -55°; N1-C2-C3-C4 -59°; C7-C8-C9-C10 -36° | 4.61 |

### NC[C@@H]1CCC=C[C@H]1Cl

| conformer | shape | relative energy (kJ/mol) |
| --- | --- | --- |
| 1 | H10-N1-C2-C3 -79°; N1-C2-C3-C4 60° | 0.00 |
| 2 | H10-N1-C2-C3 68°; N1-C2-C3-C4 -173° | 1.51 |
| 3 | H10-N1-C2-C3 171°; N1-C2-C3-C4 -68° | 1.97 |
| 4 | H10-N1-C2-C3 87°; N1-C2-C3-C4 67° | 2.35 |
| 5 | H10-N1-C2-C3 58°; N1-C2-C3-C4 -67° | 4.13 |

### Nc1ccc([C@@H]2C=CCC[C@H]2Br)cc1

| conformer | shape | relative energy (kJ/mol) |
| --- | --- | --- |
| 1 | H15-N1-C2-C3 -157°; C4-C5-C6-C7 -154° | 0.00 |
| 2 | H15-N1-C2-C3 156°; C4-C5-C6-C7 51° | 0.43 |